Conformers, computed (isolated molecules, atoms numbered as in the SMILES, hydrogens last, machine-learned potential, ±0.1 kcal/mol)

**CNC(=S)NF**

| conformer | shape | energy above the lowest (kcal/mol) |
| --- | --- | --- |
| 1 | C1-N2-C3-S4 -1°; N2-C3-N5-F6 -26° | 0.00 |
| 2 | C1-N2-C3-S4 164°; N2-C3-N5-F6 -46° | 4.17 |
| 3 | C1-N2-C3-S4 1°; N2-C3-N5-F6 180° | 7.89 |
| 4 | C1-N2-C3-S4 173°; N2-C3-N5-F6 -169° | 9.44 |

**CNC(=S)NOC(F)(F)F**

| conformer | shape | energy above the lowest (kcal/mol) |
| --- | --- | --- |
| 1 | C1-N2-C3-S4 0°; N2-C3-N5-O6 -28°; C3-N5-O6-C7 127°; N5-O6-C7-F8 -63° | 0.00 |
| 2 | C1-N2-C3-S4 -1°; N2-C3-N5-O6 -27°; C3-N5-O6-C7 -87°; N5-O6-C7-F8 62° | 2.77 |
| 3 | C1-N2-C3-S4 -162°; N2-C3-N5-O6 47°; C3-N5-O6-C7 -153°; N5-O6-C7-F8 -60° | 5.22 |
| 4 | C1-N2-C3-S4 4°; N2-C3-N5-O6 -170°; C3-N5-O6-C7 -118°; N5-O6-C7-F8 178° | 6.54 |
| 5 | C1-N2-C3-S4 172°; N2-C3-N5-O6 -165°; C3-N5-O6-C7 -121°; N5-O6-C7-F8 178° | 7.87 |

**CNC(=S)NSC**

| conformer | shape | energy above the lowest (kcal/mol) |
| --- | --- | --- |
| 1 | C1-N2-C3-S4 -4°; N2-C3-N5-S6 4°; C3-N5-S6-C7 84° | 0.00 |
| 2 | C1-N2-C3-S4 -4°; N2-C3-N5-S6 -178°; C3-N5-S6-C7 -77° | 5.39 |
| 3 | C1-N2-C3-S4 -159°; N2-C3-N5-S6 50°; C3-N5-S6-C7 60° | 5.59 |
| 4 | C1-N2-C3-S4 -174°; N2-C3-N5-S6 -178°; C3-N5-S6-C7 -77° | 5.86 |

**CNC(=S)Nc1cccs1**

| conformer | shape | energy above the lowest (kcal/mol) |
| --- | --- | --- |
| 1 | C1-N2-C3-S4 0°; N2-C3-N5-C6 9°; C3-N5-C6-C7 -86° | 0.00 |
| 2 | C1-N2-C3-S4 -179°; N2-C3-N5-C6 178°; C3-N5-C6-C7 -180° | 3.63 |
| 3 | C1-N2-C3-S4 -158°; N2-C3-N5-C6 39°; C3-N5-C6-C7 -138° | 4.21 |

**COC(=O)NC(=S)NC(C)=O**

| conformer | shape | energy above the lowest (kcal/mol) |
| --- | --- | --- |
| 1 | C1-O2-C3-O4 0°; O2-C3-N5-C6 180°; C3-N5-C6-S7 -180°; N5-C6-N8-C9 180°; C6-N8-C9-C10 1°; hydrogen bond N8-H···O4 1.85 Å | 0.00 |
| 2 | C1-O2-C3-O4 0°; O2-C3-N5-C6 -180°; C3-N5-C6-S7 0°; N5-C6-N8-C9 0°; C6-N8-C9-C10 179°; hydrogen bond N5-H···O11 1.80 Å | 1.47 |
| 3 | C1-O2-C3-O4 0°; O2-C3-N5-C6 -180°; C3-N5-C6-S7 180°; N5-C6-N8-C9 179°; C6-N8-C9-C10 177°; hydrogen bond N8-H···O4 1.83 Å | 2.39 |
| 4 | C1-O2-C3-O4 0°; O2-C3-N5-C6 1°; C3-N5-C6-S7 1°; N5-C6-N8-C9 0°; C6-N8-C9-C10 -179°; hydrogen bond N5-H···O11 1.80 Å | 2.59 |
| 5 | C1-O2-C3-O4 0°; O2-C3-N5-C6 -1°; C3-N5-C6-S7 -180°; N5-C6-N8-C9 -180°; C6-N8-C9-C10 0° | 3.94 |

**COC(=O)NC(=S)NC(F)F**

| conformer | shape | energy above the lowest (kcal/mol) |
| --- | --- | --- |
| 1 | C1-O2-C3-O4 0°; O2-C3-N5-C6 180°; C3-N5-C6-S7 -180°; N5-C6-N8-C9 -180°; C6-N8-C9-F10 95°; hydrogen bond N8-H···O4 1.87 Å | 0.00 |
| 2 | C1-O2-C3-O4 0°; O2-C3-N5-C6 -1°; C3-N5-C6-S7 -180°; N5-C6-N8-C9 179°; C6-N8-C9-F10 -96° | 4.48 |
| 3 | C1-O2-C3-O4 0°; O2-C3-N5-C6 -179°; C3-N5-C6-S7 179°; N5-C6-N8-C9 179°; C6-N8-C9-F10 60°; hydrogen bond N8-H···O4 1.84 Å | 4.80 |